# Conformers of CC(C)(C)c1cc(C(N)=O)c(S(N)(=O)=O)cc1C=O, calculated (gas phase, atoms numbered as in the SMILES, hydrogens last, from a machine-learned potential, ±0.4 kJ/mol)

conformer: shape, relative energy (kJ/mol)
- 1: C1-C2-C5-C6 113°; C6-C7-C8-N9 -58°; C7-C8-N9-H30 -172°; C7-C11-S12-N13 74°; C11-S12-N13-H32 73°; hydrogen bond N13-H···O10 2.01 Å, 0.0
- 2: C1-C2-C5-C6 121°; C6-C7-C8-N9 -53°; C7-C8-N9-H30 -173°; C7-C11-S12-N13 78°; C11-S12-N13-H32 152°; hydrogen bond N13-H···O10 2.07 Å, 5.4
- 3: C1-C2-C5-C6 -122°; C6-C7-C8-N9 -55°; C7-C8-N9-H30 -172°; C7-C11-S12-N13 78°; C11-S12-N13-H32 -79°; hydrogen bond N13-H···O10 2.09 Å, 7.1
- 4: C1-C2-C5-C6 -2°; C6-C7-C8-N9 133°; C7-C8-N9-H30 174°; C7-C11-S12-N13 -171°; C11-S12-N13-H32 -117°; hydrogen bond N9-H···O15 2.04 Å, 14.8